## Isomers, calculated (gas phase, 298.15 K)

### C11H19NO2 (±3 kJ/mol)

isomer: ΔH relative to the lowest isomer listed (kJ/mol)
C=C[C@H]1CCCN[C@]2(OC)CCO[C@H]12: 177
C1C[C@H]2CO[C@H]3OCNC[C@H]3C[C@H]2C1: 86
O=C(CC1CCC1)O[C@H]1CCCNC1: 85
CC(=O)N[C@]12CCCCO[C@@H]1CCC2: 0
COC(=O)[C@H]1CN[C@@H]2CCC[C@]2(C)C1: 0

### C8H16SSi (±0.8 kJ/mol)

C=C[C@H]([SiH3])S/C=C/C(C)C: 1
C=C[C@H]([SiH3])S/C=C\C(C)C: 0

### C14H20 (±1 kJ/mol)

C/C(=C\C(C)(C)C)c1ccc(C)cc1: 1
C/C(=C/C(C)(C)C)c1ccc(C)cc1: 0